Conformers (calculated, gas phase, atoms numbered as in the SMILES, hydrogens last, ±0.1 kcal/mol)

COCC(=O)C(=O)CCCl:

| conformer | shape | ΔE (kcal/mol) |
| --- | --- | --- |
| 1 | C1-O2-C3-C4 -77°; O2-C3-C4-O5 3°; C3-C4-C6-O7 -3°; C4-C6-C8-C9 180°; C6-C8-C9-Cl10 179° | 0.00 |
| 2 | C1-O2-C3-C4 -76°; O2-C3-C4-O5 2°; C3-C4-C6-O7 4°; C4-C6-C8-C9 161°; C6-C8-C9-Cl10 -71° | 0.02 |
| 3 | C1-O2-C3-C4 75°; O2-C3-C4-O5 1°; C3-C4-C6-O7 -24°; C4-C6-C8-C9 -48°; C6-C8-C9-Cl10 -49° | 0.02 |
| 4 | C1-O2-C3-C4 -77°; O2-C3-C4-O5 3°; C3-C4-C6-O7 -7°; C4-C6-C8-C9 -164°; C6-C8-C9-Cl10 72° | 0.11 |
| 5 | C1-O2-C3-C4 77°; O2-C3-C4-O5 -3°; C3-C4-C6-O7 23°; C4-C6-C8-C9 54°; C6-C8-C9-Cl10 52° | 0.18 |

CCC(=O)/C=C\O:

| conformer | shape | ΔE (kcal/mol) |
| --- | --- | --- |
| 1 | C1-C2-C3-O4 0°; C2-C3-C5-C6 -180°; C5-C6-O7-H15 0°; hydrogen bond O7-H···O4 1.69 Å | 0.00 |
| 2 | C1-C2-C3-O4 -99°; C2-C3-C5-C6 -177°; C5-C6-O7-H15 0°; hydrogen bond O7-H···O4 1.68 Å | 0.79 |

CC(C)C(C)(C)CCc1ccccc1:

| conformer | shape | ΔE (kcal/mol) |
| --- | --- | --- |
| 1 | C1-C2-C4-C5 -59°; C2-C4-C7-C8 -55°; C4-C7-C8-C9 -178°; C7-C8-C9-C10 88° | 0.00 |
| 2 | C1-C2-C4-C5 50°; C2-C4-C7-C8 173°; C4-C7-C8-C9 175°; C7-C8-C9-C10 87° | 0.70 |
| 3 | C1-C2-C4-C5 -58°; C2-C4-C7-C8 175°; C4-C7-C8-C9 177°; C7-C8-C9-C10 -86° | 1.08 |
| 4 | C1-C2-C4-C5 -64°; C2-C4-C7-C8 49°; C4-C7-C8-C9 67°; C7-C8-C9-C10 62° | 1.26 |
| 5 | C1-C2-C4-C5 52°; C2-C4-C7-C8 -59°; C4-C7-C8-C9 88°; C7-C8-C9-C10 -120° | 1.59 |

C[Si](C)(C)[C@@H]1CC[C@@H](OC(F)(F)F)CC1:

| conformer | shape | ΔE (kcal/mol) |
| --- | --- | --- |
| 1 | C1-Si2-C5-C6 64°; C7-C8-O9-C10 -107°; C8-O9-C10-F11 179°; Si2 on C5 equatorial; O9 on C8 equatorial | 0.00 |
| 2 | C1-Si2-C5-C6 -57°; C7-C8-O9-C10 42°; C8-O9-C10-F11 -74°; Si2 on C5 equatorial; O9 on C8 equatorial | 2.84 |
| 3 | C1-Si2-C5-C6 -63°; C7-C8-O9-C10 -101°; C8-O9-C10-F11 176° | 5.82 |
| 4 | C1-Si2-C5-C6 -64°; C7-C8-O9-C10 -100°; C8-O9-C10-F11 58° | 5.88 |
| 5 | C1-Si2-C5-C6 54°; C7-C8-O9-C10 -163°; C8-O9-C10-F11 170° | 6.12 |